**Electron affinities of radicals, calculated (isolated molecules, 298.15 K, machine-learned potential, ±0.5 kcal/mol)**

radical	anion	electron affinity (kcal/mol)
[NH]C(CC=O)Cc1ccccc1	[NH-]C(CC=O)Cc1ccccc1	34.1
NC([CH]C=O)Cc1ccccc1	NC([CH-]C=O)Cc1ccccc1	50.0
NC(CC[O])CCc1ccccc1	NC(CC[O-])CCc1ccccc1	53.2
[NH]C(CCl)CC(F)(F)F	[NH-]C(CCl)CC(F)(F)F	38.0
[NH]C(CCl)CCl	[NH-]C(CCl)CCl	38.3
[NH]C(CF)CC=O	[NH-]C(CF)CC=O	36.1
NC([CH]C=O)CF	NC([CH-]C=O)CF	52.8
[NH]C(CF)CCc1ccccc1	[NH-]C(CF)CCc1ccccc1	32.3
[NH]C(CF)CF	[NH-]C(CF)CF	32.1
NC([CH]C(=O)O)CO	NC([CH-]C(=O)O)CO	51.5
NC(CO)CC([O])=O	NC(CO)CC(=O)[O-]	89.7
[NH]C(CO)CCc1ccccc1	[NH-]C(CO)CCc1ccccc1	38.8
NC(C[O])CCc1ccccc1	NC(C[O-])CCc1ccccc1	49.5
[NH]C(CO)CF	[NH-]C(CO)CF	39.7
NC(C[O])CF	NC(C[O-])CF	53.0
NC(C[S])CC1CC1	NC(C[S-])CC1CC1	52.3